Computed conformers (gas phase, atoms numbered as in the SMILES, hydrogens last, ±0.4 kJ/mol)

**C#Cc1c(C(C)(C)CCO)csc1F**

conformer,shape,relative energy (kJ/mol)
1,C3-C4-C5-C6 62°; C4-C5-C8-C9 -57°; C5-C8-C9-O10 180°; C8-C9-O10-H26 -62°,0.0
2,C3-C4-C5-C6 60°; C4-C5-C8-C9 -52°; C5-C8-C9-O10 -69°; C8-C9-O10-H26 -64°,1.7
3,C3-C4-C5-C6 -63°; C4-C5-C8-C9 71°; C5-C8-C9-O10 -58°; C8-C9-O10-H26 -52°,3.5
4,C3-C4-C5-C6 59°; C4-C5-C8-C9 177°; C5-C8-C9-O10 177°; C8-C9-O10-H26 58°,5.8
5,C3-C4-C5-C6 56°; C4-C5-C8-C9 -72°; C5-C8-C9-O10 164°; C8-C9-O10-H26 174°,5.9

**COc1c(Br)nc([C@@H](C)CN)c2ccc(CN)cc12**

conformer,shape,relative energy (kJ/mol)
1,C1-O2-C3-C4 87°; N6-C7-C8-C9 -44°; C7-C8-C10-N11 64°; C8-C10-N11-H29 -70°; C14-C15-C16-N17 -54°,0.0
2,C1-O2-C3-C4 88°; N6-C7-C8-C9 -103°; C7-C8-C10-N11 -75°; C8-C10-N11-H29 -170°; C14-C15-C16-N17 -163°; hydrogen bond N11-H···N6 2.30 Å,1.9
3,C1-O2-C3-C4 -86°; N6-C7-C8-C9 -52°; C7-C8-C10-N11 60°; C8-C10-N11-H29 -61°; C14-C15-C16-N17 70°,4.2
4,C1-O2-C3-C4 -87°; N6-C7-C8-C9 -90°; C7-C8-C10-N11 172°; C8-C10-N11-H29 -55°; C14-C15-C16-N17 51°,5.5
5,C1-O2-C3-C4 86°; N6-C7-C8-C9 -37°; C7-C8-C10-N11 -72°; C8-C10-N11-H29 51°; C14-C15-C16-N17 51°,5.5

**COC(=O)[C@@H]1SC[C@@H]([Si](C)(C)C)[C@H](O)S1**

conformer,shape,relative energy (kJ/mol)
1,C1-O2-C3-O4 -3°; O2-C3-C5-S6 -83°; C7-C8-Si9-C10 55°; C8-C13-O14-H33 -67°; hydrogen bond O14-H···O4 1.92 Å,0.0
2,C1-O2-C3-O4 2°; O2-C3-C5-S6 -172°; C7-C8-Si9-C10 -48°; C8-C13-O14-H33 -176°; C3 on C5 axial; Si9 on C8 axial; O14 on C13 axial,14.6

**COC(=O)[C@@H]1SC[C@H]([Si](C)(C)C)[C@@H](O)S1**

conformer,shape,relative energy (kJ/mol)
1,C1-O2-C3-O4 -1°; O2-C3-C5-S6 -105°; C7-C8-Si9-C10 37°; C8-C13-O14-H33 -174°; C3 on C5 axial; Si9 on C8 equatorial; O14 on C13 equatorial,0.0
2,C1-O2-C3-O4 -2°; O2-C3-C5-S6 -97°; C7-C8-Si9-C10 52°; C8-C13-O14-H33 54°,15.4
3,C1-O2-C3-O4 2°; O2-C3-C5-S6 -154°; C7-C8-Si9-C10 51°; C8-C13-O14-H33 55°,16.3

**CCc1cc(C)cc(OC(C)=O)c1**

conformer,shape,relative energy (kJ/mol)
1,C1-C2-C3-C4 -91°; C7-C8-O9-C10 119°; C8-O9-C10-C11 178°,0.0
2,C1-C2-C3-C4 90°; C7-C8-O9-C10 -117°; C8-O9-C10-C11 -180°,0.0
3,C1-C2-C3-C4 87°; C7-C8-O9-C10 116°; C8-O9-C10-C11 180°,0.6
4,C1-C2-C3-C4 -89°; C7-C8-O9-C10 -67°; C8-O9-C10-C11 180°,0.6
5,C1-C2-C3-C4 155°; C7-C8-O9-C10 65°; C8-O9-C10-C11 -179°,3.8

**FC(F)BCOC(F)(F)F**

conformer,shape,relative energy (kJ/mol)
1,F1-C2-B4-C5 119°; C2-B4-C5-O6 180°; B4-C5-O6-C7 180°; C5-O6-C7-F8 180°,0.0
2,F1-C2-B4-C5 -89°; C2-B4-C5-O6 -7°; B4-C5-O6-C7 179°; C5-O6-C7-F8 180°,0.2
3,F1-C2-B4-C5 58°; C2-B4-C5-O6 180°; B4-C5-O6-C7 -180°; C5-O6-C7-F8 -60°,3.6
4,F1-C2-B4-C5 -2°; C2-B4-C5-O6 175°; B4-C5-O6-C7 -84°; C5-O6-C7-F8 -66°,4.8